A relaxed molecule: calculated positions (Å); atoms in the order of the SMILES, hydrogens last

C#C/C=C\NCC=C

Positions:
C1 -3.147 0.098 1.161
C2 -2.574 0.161 0.096
C3 -1.835 0.211 -1.115
C4 -0.588 -0.305 -1.187
N5 0.043 -0.976 -0.176
C6 1.485 -1.021 -0.127
C7 2.152 0.232 0.372
C8 1.512 1.345 0.725
H9 -3.679 0.052 2.078
H10 -2.278 0.660 -1.989
H11 -0.026 -0.237 -2.110
H12 -0.426 -0.926 0.716
H13 1.784 -1.861 0.501
H14 1.850 -1.252 -1.131
H15 3.234 0.188 0.439
H16 0.436 1.423 0.664
H17 2.056 2.207 1.081

Bonds of each atom but hydrogen, with their lengths:
C1: C2 1.211, H9 1.061
C2: C1 1.211, C3 1.420
C3: C2 1.420, C4 1.351, H10 1.078
C4: C3 1.351, N5 1.368, H11 1.083
N5: C4 1.368, C6 1.444, H12 1.009
C6: N5 1.444, C7 1.505, H13 1.091, H14 1.093
C7: C6 1.505, C8 1.332, H15 1.085
C8: C7 1.332, H16 1.081, H17 1.080